Calculated acidities (isolated molecules, 298.15 K, ±0.5 kcal/mol)

CC(=O)OC1CN(F)CCO1:

| ion formed | atom | deprotonation enthalpy (kcal/mol) |
| --- | --- | --- |
| [CH2-]C(=O)OC1CN(F)CCO1 | C | 362.4 |

CC(=O)COCC1CC1:

| ion formed | atom | deprotonation enthalpy (kcal/mol) |
| --- | --- | --- |
| [CH2-]C(=O)COCC1CC1 | C | 363.7 |
| CC(=O)[CH-]OCC1CC1 | C | 364.7 |